Calculated positions (Å) and forces (eV/Å, ±0.009), distorted molecules. Atoms in the order of the SMILES, hydrogens last

C#CCCC(=S)CC(=O)O

Energy above the relaxed shape: 0.298 eV

{"atoms": ["C", "C", "C", "C", "C", "S", "C", "C", "O", "O", "H", "H", "H", "H", "H", "H", "H", "H"],
 "positions": [[-0.304, -0.458, 2.891], [0.155, 0.443, 2.254], [0.806, 1.511, 1.391], [0.835, 1.025, -0.088], [-0.481, 0.852, -0.669], [-1.426, 2.075, -1.032], [-0.933, -0.581, -0.817], [-0.153, -1.364, -1.852], [0.809, -0.957, -2.467], [-0.632, -2.576, -2.018], [-0.738, -1.203, 3.506], [1.805, 1.664, 1.73], [0.231, 2.366, 1.479], [1.439, 0.096, -0.175], [1.371, 1.812, -0.625], [-1.988, -0.594, -1.099], [-0.837, -1.113, 0.157], [-0.079, -3.009, -2.644]],
 "forces": [[-0.51, -0.724, 0.66], [1.3, 1.789, -1.302], [-0.704, -3.62, 0.061], [2.407, 0.376, 0.753], [-0.52, -1.55, -0.057], [-0.926, 1.092, -0.398], [-0.37, -0.261, 0.198], [0.941, 1.412, -0.014], [-0.389, -0.046, 0.301], [-1.322, -0.529, 0.865], [-0.029, -0.099, 0.009], [0.683, 0.221, 0.271], [-0.959, 1.899, 0.033], [-0.383, 0.604, 0.176], [-0.057, -0.159, -0.113], [0.084, -0.137, 0.033], [-0.002, 0.349, -0.54], [0.755, -0.615, -0.937]]}

C[Si](C)(C)c1cccc(CC(=O)O)c1

Energy above the relaxed shape: 0.372 eV

{"atoms": ["C", "Si", "C", "C", "C", "C", "C", "C", "C", "C", "C", "O", "O", "C", "H", "H", "H", "H", "H", "H", "H", "H", "H", "H", "H", "H", "H", "H", "H", "H"],
 "positions": [[0.15, -1.097, 2.946], [-1.029, -0.21, 1.841], [-2.254, -1.423, 1.164], [-1.91, 1.131, 2.8], [-0.075, 0.578, 0.425], [-0.092, 1.949, 0.187], [0.63, 2.47, -0.897], [1.378, 1.652, -1.75], [1.409, 0.267, -1.508], [2.213, -0.604, -2.391], [1.24, -1.281, -3.371], [0.717, -2.371, -3.274], [1.032, -0.453, -4.462], [0.684, -0.236, -0.452], [0.73, -1.878, 2.389], [0.906, -0.423, 3.401], [-0.389, -1.554, 3.757], [-2.797, -1.897, 1.939], [-3.041, -0.848, 0.53], [-1.789, -2.161, 0.522], [-2.638, 1.68, 2.199], [-1.208, 1.841, 3.228], [-2.485, 0.684, 3.634], [-0.637, 2.563, 0.825], [0.615, 3.543, -1.103], [1.925, 2.038, -2.579], [2.977, -0.113, -2.926], [2.679, -1.482, -1.867], [0.415, -0.912, -5.04], [0.682, -1.322, -0.278]],
 "forces": [[1.467, -0.107, -0.2], [0.015, 0.478, -0.291], [-1.05, 1.644, -1.735], [-0.496, -0.31, 0.352], [0.171, -0.496, -0.326], [1.225, -1.069, -1.4], [0.116, 0.475, -0.363], [-0.73, -0.498, 1.1], [0.251, 1.237, 0.212], [-0.851, -3.066, 0.115], [0.056, 0.078, -1.042], [0.536, 1.184, 0.113], [0.206, -0.592, 0.98], [-0.634, -0.602, 0.92], [-0.579, 0.525, 0.491], [-0.457, -0.267, -0.305], [-0.182, -0.408, 0.359], [-0.5, -0.648, 0.82], [1.303, -0.943, 0.904], [0.032, -0.196, -0.111], [0.121, -0.008, -0.074], [0.073, 0.111, 0.06], [0.335, 0.164, -0.321], [-0.812, 1.167, 0.868], [-0.038, -0.314, 0.16], [0.226, 0.383, -0.356], [0.657, 0.8, -0.627], [-0.419, 0.976, -0.113], [-0.155, -0.117, -0.061], [0.117, 0.424, -0.126]]}

CO[C@H]1C(=O)OC[C@@H]1CCO

Energy above the relaxed shape: 0.500 eV

{"atoms": ["C", "O", "C", "C", "O", "O", "C", "C", "C", "C", "O", "H", "H", "H", "H", "H", "H", "H", "H", "H", "H", "H", "H"],
 "positions": [[2.297, 0.128, -1.549], [1.166, -0.503, -0.947], [0.086, 0.37, -0.749], [-0.696, 0.651, -2.035], [-0.267, 0.769, -3.145], [-2.011, 0.741, -1.742], [-2.211, 0.526, -0.333], [-0.979, -0.225, 0.161], [-0.777, -0.09, 1.663], [0.311, -0.986, 2.234], [1.613, -0.64, 1.695], [2.644, 0.951, -0.92], [3.071, -0.631, -1.611], [2.051, 0.493, -2.542], [0.435, 1.332, -0.347], [-3.136, -0.029, -0.212], [-2.305, 1.496, 0.157], [-1.077, -1.28, -0.114], [-0.548, 0.95, 1.909], [-1.718, -0.342, 2.16], [0.096, -2.03, 1.981], [0.312, -0.904, 3.319], [1.646, -0.762, 0.854]],
 "forces": [[-0.033, -0.025, 0.036], [-0.05, 0.061, -0.19], [0.06, -0.036, -0.009], [0.045, -0.015, -0.024], [-0.017, 0.004, 0.022], [-0.043, 0.011, 0.034], [0.023, 0.002, -0.019], [0.019, -0.013, -0.013], [-0.005, -0.013, 0.048], [0.647, 0.004, -1.284], [-0.901, 1.229, 9.703], [0.001, -0.003, -0.002], [0.001, 0.0, 0.0], [-0.001, 0.015, -0.022], [-0.003, 0.0, 0.004], [-0.009, -0.007, -0.003], [-0.008, 0.005, 0.005], [-0.003, 0.005, 0.012], [-0.004, 0.0, -0.004], [-0.013, 0.012, 0.019], [-0.043, 0.044, 0.08], [0.457, 0.135, -0.092], [-0.117, -1.414, -8.303]]}

NC(=O)CBCCl

Energy above the relaxed shape: 8.392 eV

{"atoms": ["N", "C", "O", "C", "B", "C", "Cl", "H", "H", "H", "H", "H", "H", "H"],
 "positions": [[-1.371, 1.032, -0.259], [-1.427, -0.232, -0.559], [-2.54, -1.159, -0.734], [-0.102, -0.598, -0.981], [0.707, -0.88, 0.387], [1.527, 0.221, 0.982], [1.643, 1.798, 0.056], [-0.659, 1.74, -0.287], [-2.361, 1.505, -0.294], [-0.241, -1.582, -1.357], [0.312, -0.285, -1.484], [0.493, -1.895, 1.238], [1.282, 0.712, 1.941], [2.689, -0.22, 1.117]],
 "forces": [[-6.958, 3.915, 0.94], [-4.268, -4.658, -2.809], [5.812, 5.831, 1.604], [-19.412, -22.168, 28.119], [-2.244, -1.711, 0.924], [4.173, 1.392, 1.445], [0.411, -0.24, -0.436], [0.897, -0.891, -0.258], [2.425, -1.175, 0.595], [-0.189, -1.187, -0.411], [21.87, 19.321, -27.414], [0.434, 1.663, -1.875], [-0.073, -1.306, -0.06], [-2.88, 1.214, -0.363]]}

NC/C=C(/c1ccc([N+](=O)[O-])cc1)C1CC1

Energy above the relaxed shape: 7.477 eV

{"atoms": ["N", "C", "C", "C", "C", "C", "C", "C", "N", "O", "O", "C", "C", "C", "C", "C", "H", "H", "H", "H", "H", "H", "H", "H", "H", "H", "H", "H", "H", "H"],
 "positions": [[-3.937, 0.503, 1.625], [-3.269, 0.479, 0.271], [-1.987, -0.275, 0.413], [-0.856, 0.368, -0.218], [0.608, -0.475, -0.058], [0.695, -1.381, 0.918], [1.808, -2.245, 0.917], [2.899, -2.14, -0.083], [4.05, -3.03, -0.099], [4.138, -3.669, 0.812], [4.857, -2.928, -1.082], [2.639, -1.405, -1.163], [1.432, -0.428, -1.263], [-0.631, 1.646, -0.849], [-0.891, 2.927, -0.21], [0.364, 2.61, -0.574], [-4.671, 0.729, 1.531], [-3.414, 1.032, 2.169], [-3.037, 1.537, -0.137], [-3.901, -0.242, -0.256], [-1.917, -1.29, 0.841], [0.089, -1.478, 1.735], [2.124, -2.794, 1.886], [3.248, -1.236, -1.978], [1.166, 0.095, -2.051], [-1.012, 1.612, -1.942], [-1.556, 3.527, -0.676], [-1.228, 2.859, 0.935], [0.905, 3.099, -1.377], [1.171, 2.209, 0.217]],
 "forces": [[20.382, -9.432, -1.615], [-0.189, -0.541, 1.831], [3.502, 3.139, -2.682], [1.754, -4.999, 3.972], [-3.795, 3.31, -5.646], [4.188, -2.676, -0.055], [3.138, -0.232, 1.503], [-3.539, -0.349, 1.081], [0.009, 5.974, -7.556], [1.795, -6.224, 7.254], [-1.36, -0.449, 1.704], [-4.049, 5.009, -1.774], [2.762, -6.152, 8.157], [-3.807, -2.16, -4.201], [-5.389, 0.339, 6.666], [9.673, -1.013, 0.662], [-22.473, 7.087, -2.346], [2.444, 2.94, 3.343], [-0.873, -1.943, 0.133], [-0.292, 1.013, -0.895], [-0.15, 0.818, -0.293], [-1.741, 0.165, 1.673], [-1.027, 0.556, -1.86], [1.647, -0.571, -1.386], [-0.764, 2.467, -3.677], [0.679, 0.234, 1.65], [-1.33, 2.299, -1.674], [1.045, 0.1, -2.455], [-0.262, -0.007, -0.058], [-1.98, 1.299, -1.46]]}

COC/C=C\P

Energy above the relaxed shape: 1.379 eV

{"atoms": ["C", "O", "C", "C", "C", "P", "H", "H", "H", "H", "H", "H", "H", "H", "H"],
 "positions": [[0.488, 1.07, -1.842], [0.832, 1.632, -0.656], [0.673, 0.789, 0.494], [-0.798, 0.432, 0.572], [-1.081, -0.781, 0.829], [-0.109, -2.258, 0.733], [-0.447, 0.619, -1.944], [1.229, 0.195, -2.029], [0.775, 1.763, -2.692], [1.316, 0.02, 0.283], [1.028, 1.444, 1.216], [-1.426, 1.214, 0.687], [-2.264, -0.988, 0.984], [0.652, -1.996, 1.94], [-0.971, -3.236, 1.386]],
 "forces": [[4.139, -1.343, -2.556], [-0.133, 1.887, 0.88], [-2.502, 2.09, -3.004], [4.987, 1.073, 0.689], [-6.182, -3.943, 0.814], [1.0, -1.059, 1.017], [-1.942, -0.15, 0.035], [-0.981, 0.782, 0.097], [-0.881, -0.485, 1.117], [1.397, -2.529, 0.265], [0.424, 0.605, 1.982], [-2.119, 2.249, -0.037], [2.699, 0.296, -0.309], [-0.22, -0.352, -0.639], [0.317, 0.88, -0.35]]}